**Computed vibrations of C[C@]1(C(=O)c2cncs2)N[C@H]([N+](=O)[O-])C[C@@H]2CCC[C@@H]21, C13H17N3O3S (gas phase, harmonic)**

Vibrational wavenumbers, cm⁻¹: 32, 41, 48, 60, 84, 111, 130, 165, 167, 182, 199, 236, 239, 247, 279, 300, 328, 361, 399, 428, 433, 458, 491, 546, 606, 612, 638, 655, 668, 697, 727, 759, 765, 775, 800, 823, 826, 837, 892, 896, 909, 912, 929, 932, 954, 968, 985, 1007, 1033, 1036, 1052, 1072, 1119, 1137, 1146, 1168, 1178, 1198, 1229, 1245, 1253, 1253, 1267, 1279, 1287, 1306, 1316, 1326, 1336, 1343, 1344, 1358, 1372, 1384, 1400, 1409, 1410, 1417, 1469, 1490, 1496, 1503, 1505, 1507, 1524, 1532, 1618, 1707, 3036, 3040, 3044, 3050, 3065, 3069, 3075, 3088, 3093, 3101, 3104, 3119, 3125, 3135, 3225, 3259, 3508
Zero-point energy: 787.7 kJ/mol
Entropy at 298.15 K (vibrations below 60 cm^-1 counted as 60): 568.8 J/(mol K)
Rotational constants (GHz): 0.474, 0.249, 0.197